Conformers of C(=N/[C@@H]1CC[C@H]2CCNC[C@H]2SC1)/c1cccs1, calculated (isolated molecules, atoms numbered as in the SMILES, hydrogens last, ±0.4 kJ/mol):

conformer: shape | ΔE (kJ/mol)
1: C1-N2-C3-C4 -89°; N2-C1-C14-C15 -176°; C5 on C6 equatorial; S12 on C11 axial | 0.0
2: C1-N2-C3-C4 -145°; N2-C1-C14-C15 -19°; C5 on C6 equatorial; S12 on C11 axial | 4.3
3: C1-N2-C3-C4 -146°; N2-C1-C14-C15 -17°; C5 on C6 equatorial; S12 on C11 axial | 4.3
4: C1-N2-C3-C4 -140°; N2-C1-C14-C15 -23°; C5 on C6 axial; S12 on C11 equatorial | 25.1
5: C1-N2-C3-C4 -83°; N2-C1-C14-C15 -40°; C5 on C6 axial; S12 on C11 equatorial | 26.7